Calculated tautomers (gas phase, 298.15 K, from a machine-learned potential, ±0.6 kcal/mol)

tautomer A: tautomer B, ΔH (A to B) (kcal/mol), ΔG (A to B) (kcal/mol)
- CC(=O)NC1CCN(N)C(=O)C1: C=C(O)NC1CCN(N)C(=O)C1, 24.8, 26.1
- CC(=O)NC1CCN(N)C(=O)C1: C=C(O)NC1C=C(O)N(N)CC1, 45.6, 47.8
- CC(=O)NC1CCN(N)C(=O)C1: CC(O)=NC1C=C(O)N(N)CC1, 34.4, 36.9
- CC(=O)NC1CCN(N)C(=O)C1: CC(O)=NC1CCN(N)C(=O)C1, 14.2, 15.1
- CC(=O)NC1CCN(O)C(=O)C1: C=C(O)NC1C=C(O)N(O)CC1, 48.4, 49.8
- CC(=O)NC1CCN(O)C(=O)C1: CC(O)=NC1C=C(O)N(O)CC1, 34.9, 35.6
- CC(=O)NC1CCN(O)C(=O)C1: CC(=O)NC1C=C(O)N(O)CC1, 21.6, 21.9
- CC(=O)NC1CCN(O)C(=O)C1: C=C(O)NC1CCN(O)C(=O)C1, 24.7, 25.7
- CC(=O)NC1CCN(OC(C)=O)C(=O)C1: C=C(O)NC1CCN(OC(=C)O)C(=O)C1, 50.9, 52.2
- CC(=O)NC1CCN(OC(C)=O)C(=O)C1: C=C(O)NC1C=C(O)N(OC(=C)O)CC1, 70.9, 71.6
- CC(=O)NC1CCN(OC(C)=O)C(=O)C1: C=C(O)ON1CCC(NC(C)=O)C=C1O, 46.1, 45.5
- CC(=O)NC1CCN(OC(C)=O)C(=O)C1: CC(=O)ON1CCC(N=C(C)O)CC1=O, 14.7, 14.4
- CC(=O)NC1CCN([N+](=O)[O-])C(=O)C1: C=C(O)NC1C=C(O)N([N+](=O)[O-])CC1, 36.6, 37.8
- CC(=O)NC1CCN([N+](=O)[O-])C(=O)C1: CC(=O)NC1C=C(O)N([N+](=O)[O-])CC1, 11.9, 12.2
- CC(=O)NC1CCN([N+](=O)[O-])C(=O)C1: CC(O)=NC1CCN([N+](=O)[O-])C(=O)C1, 12.1, 12.2
- CC(=O)NC1CCN([N+](=O)[O-])C(=O)C1: CC(O)=NC1C=C(O)N([N+](=O)[O-])CC1, 24.9, 25.8